Reaction thermochemistry, computed (isolated molecules, 298.15 K, from a machine-learned potential, ±0.6 kcal/mol)

| reaction | reaction enthalpy (kcal/mol) |
| --- | --- |
| CC(C)(Br)CCl + ClCl → CC(C)(Br)C(Cl)Cl + Cl | -24.4 |
| CC(C)(Br)CCl + Cl → CC(C)(Cl)CCl + Br | 1.7 |
| NC1=CC2C=CCC1C2 + Br → NC1=CC2CC(Br)CC1C2 | -19.5 |
| NC1=CC2C=CCC1C2 + ClCl → NC1=CC2(Cl)C=CCC1C2 + Cl | -32.1 |